**Conformers, computed (gas phase, atoms numbered as in the SMILES, hydrogens last, from a machine-learned potential, ±0.4 kJ/mol)**

CCC/C=C/C(=O)OO

| conformer | shape | energy above the lowest (kJ/mol) |
| --- | --- | --- |
| 1 | C1-C2-C3-C4 -179°; C2-C3-C4-C5 -120°; C4-C5-C6-O7 0°; C5-C6-O8-O9 180°; C6-O8-O9-H19 0°; hydrogen bond O9-H···O7 1.83 Å | 0.0 |
| 2 | C1-C2-C3-C4 -180°; C2-C3-C4-C5 2°; C4-C5-C6-O7 1°; C5-C6-O8-O9 -180°; C6-O8-O9-H19 0°; hydrogen bond O9-H···O7 1.83 Å | 0.0 |
| 3 | C1-C2-C3-C4 -65°; C2-C3-C4-C5 122°; C4-C5-C6-O7 1°; C5-C6-O8-O9 180°; C6-O8-O9-H19 0°; hydrogen bond O9-H···O7 1.83 Å | 0.2 |
| 4 | C1-C2-C3-C4 -64°; C2-C3-C4-C5 -117°; C4-C5-C6-O7 0°; C5-C6-O8-O9 180°; C6-O8-O9-H19 0°; hydrogen bond O9-H···O7 1.83 Å | 2.3 |
| 5 | C1-C2-C3-C4 72°; C2-C3-C4-C5 10°; C4-C5-C6-O7 0°; C5-C6-O8-O9 -180°; C6-O8-O9-H19 0°; hydrogen bond O9-H···O7 1.83 Å | 3.5 |

CCC/C=C\C(=O)OO

| conformer | shape | energy above the lowest (kJ/mol) |
| --- | --- | --- |
| 1 | C1-C2-C3-C4 178°; C2-C3-C4-C5 97°; C4-C5-C6-O7 -8°; C5-C6-O8-O9 180°; C6-O8-O9-H19 0°; hydrogen bond O9-H···O7 1.82 Å | 0.0 |
| 2 | C1-C2-C3-C4 68°; C2-C3-C4-C5 -110°; C4-C5-C6-O7 4°; C5-C6-O8-O9 -179°; C6-O8-O9-H19 0°; hydrogen bond O9-H···O7 1.82 Å | 0.1 |
| 3 | C1-C2-C3-C4 60°; C2-C3-C4-C5 90°; C4-C5-C6-O7 -8°; C5-C6-O8-O9 180°; C6-O8-O9-H19 0°; hydrogen bond O9-H···O7 1.82 Å | 2.3 |
| 4 | C1-C2-C3-C4 -177°; C2-C3-C4-C5 -94°; C4-C5-C6-O7 -167°; C5-C6-O8-O9 180°; C6-O8-O9-H19 -1°; hydrogen bond O9-H···O7 1.81 Å | 6.0 |
| 5 | C1-C2-C3-C4 -65°; C2-C3-C4-C5 129°; C4-C5-C6-O7 -164°; C5-C6-O8-O9 -180°; C6-O8-O9-H19 -1°; hydrogen bond O9-H···O7 1.81 Å | 7.7 |

CCC/C=C\C(C)(C)C

| conformer | shape | energy above the lowest (kJ/mol) |
| --- | --- | --- |
| 1 | C1-C2-C3-C4 -179°; C2-C3-C4-C5 -110°; C4-C5-C6-C7 57° | 0.0 |
| 2 | C1-C2-C3-C4 -67°; C2-C3-C4-C5 131°; C4-C5-C6-C7 177° | 0.6 |
| 3 | C1-C2-C3-C4 61°; C2-C3-C4-C5 105°; C4-C5-C6-C7 69° | 2.9 |